Bonds broken and formed (calculated, isolated molecules, 298.15 K, bond dissociation enthalpies in kJ/mol, ±2 kJ/mol):

CC(=O)C(Cl)CCc1ccccc1 + N -> NCc1ccccc1 + CC(=O)C(C)Cl: ΔH 46.0 kJ/mol
  broken: C-C in CC(=O)C(Cl)CCc1ccccc1 328.4, N-H in N 448.6
  formed: C-N in NCc1ccccc1 305.6, C-H in CC(=O)C(C)Cl 425.4

CC(=O)NC(Cl)CCC(C)(C)C + N -> NCl + CC(=O)NCCCC(C)(C)C: ΔH 136.8 kJ/mol
  broken: Cl-C in CC(=O)NC(Cl)CCC(C)(C)C 335.8, N-H in N 448.6
  formed: Cl-N in NCl 256.4, C-H in CC(=O)NCCCC(C)(C)C 391.2

CC(=O)NCCC(Cl)c1ccc([N+](=O)[O-])cc1 + F -> CC(=O)NCF + CC(Cl)c1ccc([N+](=O)[O-])cc1: ΔH 43.6 kJ/mol
  broken: C-C in CC(=O)NCCC(Cl)c1ccc([N+](=O)[O-])cc1 356.8, F-H in F 570.3
  formed: C-F in CC(=O)NCF 457.3, C-H in CC(Cl)c1ccc([N+](=O)[O-])cc1 426.2

CC(=O)OC(Cl)CCc1ccco1 + S -> Sc1ccco1 + CCC(Cl)OC(C)=O: ΔH 30.6 kJ/mol
  broken: C-C in CC(=O)OC(Cl)CCc1ccco1 473.2, S-H in S 380.5
  formed: C-S in Sc1ccco1 396.5, C-H in CCC(Cl)OC(C)=O 426.6

CC(C)(C)CCC(Cl)c1ccco1 + ClCl -> Clc1ccco1 + CC(C)(C)CCC(Cl)Cl: ΔH -59.6 kJ/mol
  broken: C-C in CC(C)(C)CCC(Cl)c1ccco1 456.6, Cl-Cl in ClCl 242.0
  formed: C-Cl in Clc1ccco1 423.1, C-Cl in CC(C)(C)CCC(Cl)Cl 335.1